Computed vibrations of CSC#Cc1ccccc1[Si](C)(C)C, C12H16SSi (isolated molecules, harmonic):

Vibrational wavenumbers, cm⁻¹: 16, 41, 58, 76, 91, 132, 145, 148, 165, 176, 190, 196, 204, 215, 230, 252, 285, 336, 371, 390, 427, 459, 542, 563, 630, 650, 681, 699, 702, 703, 722, 732, 767, 773, 784, 863, 864, 871, 890, 896, 973, 975, 1001, 1004, 1056, 1096, 1149, 1178, 1250, 1282, 1284, 1289, 1293, 1295, 1354, 1456, 1462, 1464, 1464, 1467, 1471, 1472, 1481, 1490, 1496, 1599, 1630, 2220, 3026, 3026, 3027, 3055, 3105, 3106, 3108, 3113, 3124, 3125, 3155, 3158, 3175, 3186, 3195, 3207
Zero-point energy: 150.8 kcal/mol
Entropy at 298.15 K (vibrations below 60 cm^-1 counted as 60): 559.3 J/(mol K)
Rotational constants (GHz): 0.707, 0.385, 0.274